Calculated conformers (gas phase, atoms numbered as in the SMILES, hydrogens last, ±0.1 kcal/mol):

**C[S@](=O)/C=C/C[C@@H]1CO1**

conformer	shape	energy above the lowest (kcal/mol)
1	C1-S2-C4-C5 117°; C4-C5-C6-C7 -116°; C5-C6-C7-C8 -91°	0.00
2	C1-S2-C4-C5 118°; C4-C5-C6-C7 7°; C5-C6-C7-C8 -93°	0.20
3	C1-S2-C4-C5 119°; C4-C5-C6-C7 -111°; C5-C6-C7-C8 147°	0.27
4	C1-S2-C4-C5 118°; C4-C5-C6-C7 121°; C5-C6-C7-C8 143°	0.41
5	C1-S2-C4-C5 -120°; C4-C5-C6-C7 -113°; C5-C6-C7-C8 143°	1.40

**COC(=O)C/C(=N/CCCl)OC**

conformer	shape	energy above the lowest (kcal/mol)
1	C1-O2-C3-O4 1°; O2-C3-C5-C6 167°; C3-C5-C6-N7 -102°; C6-N7-C8-C9 -179°; N7-C8-C9-Cl10 -180°	0.00
2	C1-O2-C3-O4 0°; O2-C3-C5-C6 164°; C3-C5-C6-N7 -100°; C6-N7-C8-C9 -83°; N7-C8-C9-Cl10 -177°	0.32
3	C1-O2-C3-O4 0°; O2-C3-C5-C6 -162°; C3-C5-C6-N7 102°; C6-N7-C8-C9 -166°; N7-C8-C9-Cl10 69°	0.56
4	C1-O2-C3-O4 0°; O2-C3-C5-C6 166°; C3-C5-C6-N7 -99°; C6-N7-C8-C9 86°; N7-C8-C9-Cl10 176°	0.72
5	C1-O2-C3-O4 -1°; O2-C3-C5-C6 22°; C3-C5-C6-N7 -111°; C6-N7-C8-C9 -85°; N7-C8-C9-Cl10 -177°	0.92

**C[Si](C)(C)[C@H]1N[C@@H]1c1ccc(N)cc1**

conformer	shape	energy above the lowest (kcal/mol)
1	C1-Si2-C5-N6 87°; N6-C7-C8-C9 -17°; C10-C11-N12-H29 26°	0.00
2	C1-Si2-C5-N6 -168°; N6-C7-C8-C9 -83°; C10-C11-N12-H29 -27°	1.24
3	C1-Si2-C5-N6 -50°; N6-C7-C8-C9 50°; C10-C11-N12-H29 -157°	1.51

**COCCC(=O)C[N+](=O)[O-]**

conformer	shape	energy above the lowest (kcal/mol)
1	C1-O2-C3-C4 -170°; O2-C3-C4-C5 65°; C3-C4-C5-O6 132°; C4-C5-C7-N8 81°; C5-C7-N8-O9 16°	0.00
2	C1-O2-C3-C4 -179°; O2-C3-C4-C5 60°; C3-C4-C5-O6 75°; C4-C5-C7-N8 -52°; C5-C7-N8-O9 -39°	0.29
3	C1-O2-C3-C4 -179°; O2-C3-C4-C5 179°; C3-C4-C5-O6 -1°; C4-C5-C7-N8 9°; C5-C7-N8-O9 -93°	0.99
4	C1-O2-C3-C4 -86°; O2-C3-C4-C5 -62°; C3-C4-C5-O6 -83°; C4-C5-C7-N8 40°; C5-C7-N8-O9 -114°	1.30
5	C1-O2-C3-C4 -178°; O2-C3-C4-C5 -49°; C3-C4-C5-O6 131°; C4-C5-C7-N8 -64°; C5-C7-N8-O9 -105°	1.35